**Computed conformers (gas phase, atoms numbered as in the SMILES, hydrogens last, ±0.4 kJ/mol)**

CC(=O)c1cccc(C(=O)CF)c1

conformer	shape	relative energy (kJ/mol)
1	C1-C2-C4-C5 -179°; C7-C8-C9-O10 163°; C8-C9-C11-F12 -38°	0.00
2	C1-C2-C4-C5 180°; C7-C8-C9-O10 -13°; C8-C9-C11-F12 -38°	0.71
3	C1-C2-C4-C5 0°; C7-C8-C9-O10 -162°; C8-C9-C11-F12 39°	4.61
4	C1-C2-C4-C5 0°; C7-C8-C9-O10 -180°; C8-C9-C11-F12 -179°	7.53

CC(=O)c1cccc(C(=O)CO)c1

conformer	shape	relative energy (kJ/mol)
1	C1-C2-C4-C5 179°; C7-C8-C9-O10 180°; C8-C9-C11-O12 180°; C9-C11-O12-H22 0°; hydrogen bond O12-H···O10 1.99 Å	0.00
2	C1-C2-C4-C5 0°; C7-C8-C9-O10 0°; C8-C9-C11-O12 -180°; C9-C11-O12-H22 0°; hydrogen bond O12-H···O10 1.99 Å	0.24
3	C1-C2-C4-C5 180°; C7-C8-C9-O10 1°; C8-C9-C11-O12 179°; C9-C11-O12-H22 1°; hydrogen bond O12-H···O10 1.99 Å	1.61
4	C1-C2-C4-C5 0°; C7-C8-C9-O10 179°; C8-C9-C11-O12 -179°; C9-C11-O12-H22 -1°; hydrogen bond O12-H···O10 1.99 Å	4.80